Bond dissociation enthalpies of CC(C)c1[nH]ccc1Cl (calculated, gas phase, 298.15 K, some bonds left out, machine-learned potential, ±0.5 kcal/mol)

bond: radicals formed | bond dissociation enthalpy (kcal/mol)
C-H: C[C](C)c1[nH]ccc1Cl + [H] (hydrogen atom) | 86.0
N-H: CC(C)C1=C(Cl)C=C[N]1 + [H] (hydrogen atom) | 90.7
C-H: [CH2]C(C)c1[nH]ccc1Cl + [H] (hydrogen atom) | 101.1
C-Cl: CC(C)c1[c]cc[nH]1 + [Cl] (chlorine atom) | 102.3
C-C: C[CH]C (isopropyl radical) + Clc1[c][nH]cc1 | 111.2
C-H: CC(C)c1[nH][c]cc1Cl + [H] (hydrogen atom) | 119.7
C-H: CC(C)c1[nH]c[c]c1Cl + [H] (hydrogen atom) | 120.8